Deprotonation enthalpies of CC(=O)OC=NCc1ccc(Cl)cc1 (calculated, isolated molecules, 298.15 K, machine-learned potential, ±0.03 eV)

ion formed: atom, deprotonation enthalpy (eV)
[CH2-]C(=O)OC=NCc1ccc(Cl)cc1: C, 15.190